## Computed electron affinities of radicals (isolated molecules, 298.15 K, ±0.02 eV)

radical,anion,electron affinity (eV)
[O]C(=O)C1=CCCC1Cl,O=C([O-])C1=CCCC1Cl,3.663